**Conformers, calculated (gas phase, atoms numbered as in the SMILES, hydrogens last, from a machine-learned potential, ±0.1 kcal/mol)**

**O=C(O)C/C=N/OC(=O)CO**

| conformer | shape | ΔE (kcal/mol) |
| --- | --- | --- |
| 1 | O1-C2-O3-H12 0°; O1-C2-C4-C5 -4°; C2-C4-C5-N6 -127°; C5-N6-O7-C8 -179°; N6-O7-C8-O9 -180°; hydrogen bond O11-H···O9 2.05 Å | 0.00 |
| 2 | O1-C2-O3-H12 0°; O1-C2-C4-C5 -6°; C2-C4-C5-N6 -128°; C5-N6-O7-C8 -172°; N6-O7-C8-O9 2°; hydrogen bond O11-H···O9 2.09 Å | 0.35 |
| 3 | O1-C2-O3-H12 0°; O1-C2-C4-C5 140°; C2-C4-C5-N6 -122°; C5-N6-O7-C8 -179°; N6-O7-C8-O9 180°; hydrogen bond O11-H···O9 2.05 Å | 0.85 |
| 4 | O1-C2-O3-H12 0°; O1-C2-C4-C5 148°; C2-C4-C5-N6 -121°; C5-N6-O7-C8 -178°; N6-O7-C8-O9 1°; hydrogen bond O11-H···O9 2.09 Å | 1.39 |
| 5 | O1-C2-O3-H12 -5°; O1-C2-C4-C5 100°; C2-C4-C5-N6 -2°; C5-N6-O7-C8 -175°; N6-O7-C8-O9 2°; hydrogen bond O11-H···O9 2.09 Å | 2.56 |

**O=C(O)C/C=N\OC(=O)CO**

| conformer | shape | ΔE (kcal/mol) |
| --- | --- | --- |
| 1 | O1-C2-O3-H12 0°; O1-C2-C4-C5 2°; C2-C4-C5-N6 -180°; C5-N6-O7-C8 -179°; N6-O7-C8-O9 -179°; hydrogen bond O11-H···O9 2.05 Å | 0.00 |
| 2 | O1-C2-O3-H12 0°; O1-C2-C4-C5 0°; C2-C4-C5-N6 178°; C5-N6-O7-C8 -177°; N6-O7-C8-O9 2°; hydrogen bond O11-H···O9 2.09 Å | 1.36 |
| 3 | O1-C2-O3-H12 0°; O1-C2-C4-C5 0°; C2-C4-C5-N6 177°; C5-N6-O7-C8 -174°; N6-O7-C8-O9 174°; hydrogen bond O11-H···N6 2.10 Å | 2.55 |

**O=C(O)CCC(=O)O/N=C/CF**

| conformer | shape | ΔE (kcal/mol) |
| --- | --- | --- |
| 1 | O1-C2-O3-H13 -1°; O1-C2-C4-C5 10°; C2-C4-C5-C6 67°; C4-C5-C6-O7 18°; C5-C6-O8-N9 -174° | 0.00 |
| 2 | O1-C2-O3-H13 -1°; O1-C2-C4-C5 7°; C2-C4-C5-C6 67°; C4-C5-C6-O7 20°; C5-C6-O8-N9 -177° | 0.17 |
| 3 | O1-C2-O3-H13 -1°; O1-C2-C4-C5 14°; C2-C4-C5-C6 68°; C4-C5-C6-O7 9°; C5-C6-O8-N9 -179° | 0.19 |
| 4 | O1-C2-O3-H13 0°; O1-C2-C4-C5 2°; C2-C4-C5-C6 -180°; C4-C5-C6-O7 0°; C5-C6-O8-N9 179° | 0.77 |